Reaction enthalpies from bond strengths, computed (isolated molecules, 298.15 K, bond dissociation enthalpies in kJ/mol, from a machine-learned potential, ±2 kJ/mol):

CC(=O)OC(C)c1ccco1 + hydrogen bromide, Br → CC(Br)c1ccco1 + acetic acid, CC(=O)O; broken C-O in CC(=O)OC(C)c1ccco1 309.6, Br-H in hydrogen bromide, Br 364.7; formed C-Br in CC(Br)c1ccco1 231.1, O-H in acetic acid, CC(=O)O 457.3; ΔH 674.3 - 688.4 = -14.1 kJ/mol

CC(=O)OC(C)c1cccs1 + bromine, BrBr → CC(=O)OC(CBr)c1cccs1 + hydrogen bromide, Br; broken C-H in CC(=O)OC(C)c1cccs1 431.1, Br-Br in bromine, BrBr 192.5; formed C-Br in CC(=O)OC(CBr)c1cccs1 297.0, H-Br in hydrogen bromide, Br 364.7; ΔH 623.6 - 661.7 = -38.1 kJ/mol

CC(=O)OC(CBr)CCO + chlorine, ClCl → OCCC(Cl)CBr + CC(=O)OCl; broken C-O in CC(=O)OC(CBr)CCO 364.9, Cl-Cl in chlorine, ClCl 242.0; formed C-Cl in OCCC(Cl)CBr 335.2, O-Cl in CC(=O)OCl 196.7; ΔH 606.9 - 531.9 = 75.0 kJ/mol

CC(=O)OC(CC#N)C1CC1 + hydrogen chloride, Cl → chlorocyclopropane, ClC1CC1 + CC(=O)OCCC#N; broken C-C in CC(=O)OC(CC#N)C1CC1 422.6, Cl-H in hydrogen chloride, Cl 431.1; formed C-Cl in chlorocyclopropane, ClC1CC1 383.8, C-H in CC(=O)OCCC#N 416.8; ΔH 853.7 - 800.6 = 53.1 kJ/mol

CC(=O)OC(CC(=O)O)CC1CC1 + hydrogen peroxide, OO → CC(=O)OC(CO)CC1CC1 + O=C(O)O; broken C-C in CC(=O)OC(CC(=O)O)CC1CC1 392.3, O-O in hydrogen peroxide, OO 209.5; formed C-O in CC(=O)OC(CO)CC1CC1 399.6, C-O in O=C(O)O 465.2; ΔH 601.8 - 864.8 = -263.0 kJ/mol